Reaction enthalpies from bond strengths (calculated, isolated molecules, 298.15 K, bond dissociation enthalpies in kcal/mol, from a machine-learned potential, ±0.5 kcal/mol):

CC(C)(C)N(S)C(=O)O + Br (hydrogen bromide) → CC(C)(C)Br + O=C(O)NS
Broken: C-N in CC(C)(C)N(S)C(=O)O 65.8, Br-H in Br (hydrogen bromide) 87.2
Formed: C-Br in CC(C)(C)Br 71.1, N-H in O=C(O)NS 87.8
ΔH = 153.0 - 158.9 = -5.9 kcal/mol